Geometry and vibrations, computed (isolated molecules, Å, at the energy minimum)

c1ccc(CO[C@@H]2CCN[C@@H]3CCC[C@]34CCCS[C@@H]24)cc1, C19H27NOS:

49
c1ccc(CO[C@@H]2CCN[C@@H]3CCC[C@]34CCCS[C@@H]24)cc1 C19H27NOS
H -2.27 -0.44 3.42
C 1.27 -2.96 -0.14
H 0.24 2.54 -3.63
C 2.26 -2.01 0.59
N -1.19 -2.63 -0.78
H -3.17 -0.57 -0.75
C -1.49 2.58 -1.52
C 1.98 3.56 -0.34
C 1.45 -0.75 0.97
H -1.77 2.14 -2.48
H -1.28 -2.55 2.03
H 3.77 3.73 -1.52
C -1.11 -0.17 0.85
H 0.40 -1.35 -1.13
C -1.30 0.42 -0.55
C -0.02 2.91 -1.53
C 0.72 2.84 -2.71
H -1.04 -3.57 -1.13
H 1.76 -0.34 1.93
H 0.42 -2.90 2.27
H 1.01 -3.82 0.47
H -1.14 0.46 4.43
H 2.68 -2.49 1.47
H -2.05 -0.68 1.09
H 1.60 0.05 0.24
H -0.56 -1.96 4.31
H 3.11 -1.76 -0.05
H 2.65 3.09 -3.63
H -1.06 -1.66 -2.66
C 2.08 3.14 -2.71
H -0.33 0.50 -1.06
H -2.57 0.11 -2.25
S -0.94 1.08 2.16
O -1.85 1.73 -0.44
H 2.47 3.84 0.58
C 0.62 3.27 -0.35
H 1.67 -3.33 -1.09
C 0.07 -2.05 -0.35
C 2.71 3.50 -1.53
C -1.78 -1.82 -1.84
C -0.29 -1.29 3.48
C -0.30 -2.09 2.18
C -0.00 -1.23 0.94
C -1.24 -0.10 3.50
H 0.72 -0.94 3.69
H -2.63 -2.35 -2.26
H 0.06 3.30 0.57
C -2.27 -0.45 -1.36
H -2.08 3.48 -1.38

Vibrational wavenumbers, cm⁻¹: 16, 24, 44, 70, 104, 124, 140, 149, 171, 206, 220, 243, 253, 274, 303, 314, 334, 345, 365, 390, 410, 420, 433, 450, 477, 486, 535, 554, 560, 623, 626, 639, 661, 689, 711, 735, 752, 774, 791, 811, 823, 850, 860, 864, 878, 896, 907, 923, 927, 932, 980, 991, 997, 1002, 1008, 1017, 1019, 1025, 1043, 1050, 1054, 1062, 1088, 1098, 1106, 1112, 1121, 1122, 1150, 1172, 1174, 1187, 1196, 1198, 1213, 1222, 1233, 1243, 1245, 1268, 1276, 1285, 1289, 1296, 1315, 1322, 1326, 1330, 1332, 1346, 1355, 1368, 1375, 1378, 1388, 1394, 1402, 1406, 1441, 1444, 1468, 1482, 1483, 1486, 1488, 1494, 1501, 1503, 1506, 1514, 1526, 1532, 1634, 1654, 2937, 2946, 2999, 3010, 3025, 3027, 3030, 3032, 3035, 3041, 3051, 3065, 3074, 3076, 3085, 3086, 3088, 3092, 3101, 3111, 3132, 3165, 3180, 3189, 3197, 3206, 3534
Zero-point energy: 272.1 kcal/mol
Entropy at 298.15 K (vibrations below 60 cm^-1 counted as 60): 583.9 J/(mol K)
Rotational constants (GHz): 0.367, 0.208, 0.199

c1ccc(CO[C@@H]2CCN[C@@H]3CCC[C@]34CCCS[C@H]24)cc1, C19H27NOS:

49
c1ccc(CO[C@@H]2CCN[C@@H]3CCC[C@]34CCCS[C@H]24)cc1 C19H27NOS
H -1.15 0.70 -1.93
H 0.24 -0.20 4.00
H 0.94 3.91 -5.06
H -0.86 0.68 0.49
H -1.59 -2.22 4.45
C 1.25 2.25 -3.73
H -0.66 2.71 1.86
H -1.50 3.99 -4.66
H -0.27 -2.83 1.51
N -1.29 -1.80 -0.03
H -0.65 -3.42 -1.25
C -0.41 -2.37 -1.05
H 1.30 2.16 0.48
H -2.88 -1.39 1.93
H -2.22 -2.17 -0.15
C 0.67 1.34 -2.86
C 1.50 0.30 -2.17
H -0.02 1.79 3.21
S 2.41 0.61 1.95
C 0.47 3.20 -4.39
C -1.48 2.35 -3.28
C 1.40 -0.77 1.34
C -2.06 -2.01 2.31
H 2.56 0.60 -2.15
H 2.32 2.23 -3.90
C -0.09 -1.04 3.38
H -1.77 0.54 1.97
C -0.87 -1.93 1.35
C -0.07 1.83 2.12
C -0.70 1.40 -2.63
C -1.54 -1.47 3.66
C 1.07 -2.31 -0.69
C -0.90 3.25 -4.16
H 2.68 -0.94 -0.33
H -2.44 -3.03 2.38
C -0.76 0.59 1.57
C -0.04 -0.74 1.88
H -2.55 2.39 -3.09
H -2.13 -0.62 3.99
H -0.57 -1.82 -1.98
H 0.60 -1.87 3.60
C 1.33 2.02 1.56
H 1.89 -1.64 1.80
H 1.62 -2.58 -1.59
H 1.33 -3.08 0.04
O 1.02 0.13 -0.86
C 1.59 -0.96 -0.17
H 1.83 2.88 2.01
H 1.44 -0.65 -2.73

Vibrational wavenumbers, cm⁻¹: 15, 30, 43, 82, 98, 109, 128, 150, 190, 199, 201, 220, 242, 256, 264, 289, 316, 322, 353, 377, 408, 411, 415, 447, 474, 479, 521, 557, 606, 627, 638, 647, 679, 687, 710, 727, 742, 758, 791, 803, 820, 837, 844, 851, 865, 912, 922, 928, 932, 944, 975, 993, 993, 1008, 1009, 1017, 1019, 1036, 1038, 1050, 1058, 1071, 1081, 1084, 1102, 1115, 1124, 1127, 1154, 1171, 1173, 1178, 1197, 1204, 1215, 1227, 1238, 1254, 1260, 1265, 1267, 1273, 1285, 1294, 1308, 1323, 1325, 1331, 1335, 1345, 1354, 1356, 1361, 1381, 1389, 1389, 1396, 1400, 1416, 1436, 1469, 1482, 1487, 1492, 1497, 1500, 1503, 1506, 1516, 1523, 1524, 1535, 1634, 1656, 2936, 2972, 2978, 2984, 3017, 3018, 3025, 3032, 3038, 3045, 3048, 3053, 3060, 3065, 3069, 3083, 3088, 3110, 3122, 3124, 3127, 3169, 3176, 3186, 3195, 3206, 3551
Zero-point energy: 271.7 kcal/mol
Entropy at 298.15 K (vibrations below 60 cm^-1 counted as 60): 590.0 J/(mol K)
Rotational constants (GHz): 0.439, 0.183, 0.170

c1ccc(CO[C@@H]2Cc3[nH]cnc3S2)cc1, C12H12N2OS:

28
c1ccc(CO[C@@H]2Cc3[nH]cnc3S2)cc1 C12H12N2OS
N 2.56 0.29 2.00
C 1.15 1.21 -1.21
C -1.45 0.08 0.21
H -0.74 1.58 1.57
C -0.90 -0.95 0.97
H 1.90 1.54 -1.94
C 0.55 2.47 -0.52
H 2.14 -1.62 -0.52
N 2.22 -0.83 0.10
H 3.09 -1.77 1.82
H -2.54 0.56 -1.57
O -0.84 2.41 -0.32
C 2.68 -0.87 1.39
C -2.22 -1.56 -1.40
C 1.76 0.44 -0.11
H -2.73 -1.79 -2.32
H -0.37 -0.71 1.89
C -1.01 -2.27 0.56
H 0.68 3.35 -1.14
H -0.58 -3.06 1.17
C -1.66 -2.58 -0.63
S 1.50 2.78 1.04
H -1.75 -3.61 -0.95
C 1.99 1.09 1.06
H -2.34 1.89 0.90
C -1.34 1.51 0.67
H 0.35 0.69 -1.75
C -2.11 -0.24 -0.97

Vibrational wavenumbers, cm⁻¹: 21, 55, 73, 80, 158, 201, 229, 244, 313, 340, 369, 412, 416, 445, 481, 496, 542, 565, 608, 627, 644, 686, 701, 712, 752, 801, 814, 824, 836, 866, 931, 952, 981, 993, 999, 1007, 1018, 1029, 1048, 1072, 1101, 1106, 1121, 1172, 1196, 1201, 1228, 1236, 1245, 1286, 1292, 1313, 1336, 1360, 1384, 1391, 1402, 1463, 1479, 1487, 1500, 1506, 1532, 1611, 1633, 1653, 3035, 3049, 3101, 3107, 3123, 3166, 3176, 3183, 3193, 3204, 3264, 3671
Zero-point energy: 139.9 kcal/mol
Entropy at 298.15 K (vibrations below 60 cm^-1 counted as 60): 474.4 J/(mol K)
Rotational constants (GHz): 0.784, 0.466, 0.350

c1ccc(CO[C@@H]2Cc3ccccc3N2)cc1, C15H15NO:

32
c1ccc(CO[C@@H]2Cc3ccccc3N2)cc1 C15H15NO
H 0.98 -2.15 -2.13
C 1.53 -0.14 -1.59
C 0.56 -1.13 -2.20
H -3.72 1.97 2.64
H 3.23 -1.43 -1.78
C -3.30 0.27 1.39
C 1.08 1.11 -1.16
H 4.82 0.21 -0.83
C -0.61 0.68 2.13
C -2.34 -1.73 -0.03
H 0.81 -1.09 0.55
C -0.97 -0.35 1.28
H -1.37 2.33 3.28
C -1.62 1.51 2.62
C -2.95 1.31 2.26
N -0.16 -1.33 0.70
H -2.97 -1.59 -0.90
C -0.87 -1.86 -0.45
H -0.55 -2.88 -0.65
C 3.77 0.46 -0.93
H 0.42 0.84 2.41
C 3.32 1.71 -0.50
C 2.88 -0.46 -1.47
O -0.73 -1.10 -1.64
H -4.33 0.12 1.10
C -2.30 -0.55 0.90
H 4.01 2.42 -0.08
C 1.97 2.02 -0.62
H 1.61 2.99 -0.28
H -2.66 -2.63 0.50
H 0.43 -0.90 -3.26
H 0.02 1.34 -1.23

Vibrational wavenumbers, cm⁻¹: 20, 30, 49, 88, 128, 195, 238, 273, 290, 322, 394, 410, 422, 426, 468, 521, 540, 557, 599, 626, 638, 655, 711, 724, 746, 758, 768, 817, 826, 862, 865, 873, 890, 926, 940, 982, 984, 992, 1008, 1016, 1018, 1038, 1047, 1054, 1070, 1102, 1114, 1128, 1170, 1173, 1189, 1195, 1197, 1230, 1250, 1271, 1297, 1320, 1325, 1343, 1354, 1360, 1384, 1408, 1453, 1470, 1487, 1494, 1504, 1525, 1531, 1632, 1646, 1653, 1664, 2996, 3047, 3059, 3078, 3130, 3166, 3177, 3182, 3183, 3192, 3194, 3200, 3206, 3208, 3591
Zero-point energy: 167.7 kcal/mol
Entropy at 298.15 K (vibrations below 60 cm^-1 counted as 60): 481.4 J/(mol K)
Rotational constants (GHz): 0.835, 0.366, 0.284

c1ccc(CO[C@@H]2SCS[C@@H]3NCS[C@H]23)cc1, C12H15NOS3:

32
c1ccc(CO[C@@H]2SCS[C@@H]3NCS[C@H]23)cc1 C12H15NOS3
H 0.35 1.91 -1.45
H -4.27 2.60 -1.57
H 1.54 -3.54 -0.25
H -1.81 2.82 -1.68
C 0.48 0.41 0.75
H 3.26 2.69 1.71
C -4.22 0.47 -1.30
H -0.60 0.43 0.92
H 0.41 0.50 -2.51
C 1.84 -2.99 0.63
C -1.44 0.72 -1.45
C -3.64 1.72 -1.49
C 1.12 -0.64 1.65
S 0.34 -2.27 1.46
C -3.41 -0.66 -1.18
C 2.70 1.76 1.82
C 0.06 0.86 -1.55
S 1.02 2.09 1.22
H 2.33 -3.65 1.34
H 2.35 -1.44 -0.56
H 0.99 -0.32 2.68
S 3.61 0.52 0.89
C 2.61 -0.93 1.35
O 0.76 0.08 -0.59
H -1.39 -1.40 -1.15
H -5.29 0.37 -1.24
N 2.71 -1.90 0.27
H 2.67 1.49 2.88
H 3.04 -1.38 2.25
C -2.02 -0.53 -1.26
H -3.85 -1.63 -1.03
C -2.26 1.84 -1.55

Vibrational wavenumbers, cm⁻¹: 21, 25, 49, 78, 96, 141, 169, 191, 212, 234, 256, 288, 318, 342, 371, 389, 409, 462, 468, 493, 519, 620, 626, 673, 687, 709, 723, 747, 768, 776, 794, 802, 825, 863, 865, 888, 925, 937, 961, 969, 991, 1008, 1018, 1036, 1049, 1073, 1084, 1106, 1123, 1148, 1151, 1173, 1183, 1198, 1215, 1236, 1237, 1258, 1282, 1289, 1300, 1326, 1336, 1358, 1367, 1380, 1405, 1453, 1488, 1501, 1503, 1511, 1533, 1634, 1655, 3037, 3047, 3048, 3061, 3082, 3091, 3099, 3129, 3150, 3171, 3180, 3188, 3197, 3207, 3506
Zero-point energy: 160.8 kcal/mol
Entropy at 298.15 K (vibrations below 60 cm^-1 counted as 60): 526.2 J/(mol K)
Rotational constants (GHz): 0.604, 0.255, 0.205

c1ccc(CO[C@@H]2SCS[C@H]3NCS[C@H]32)cc1, C12H15NOS3:

32
c1ccc(CO[C@@H]2SCS[C@H]3NCS[C@H]32)cc1 C12H15NOS3
H 3.87 0.24 2.37
H 1.76 -2.27 -0.94
C 2.74 2.12 -0.22
H 1.71 1.35 -1.94
H -0.31 -1.41 2.42
S -2.36 -0.38 1.81
S -1.84 1.28 -1.56
C 1.64 -1.30 -1.43
H -1.64 -2.58 2.51
C 2.85 -0.52 0.63
H -0.09 -0.22 0.16
C 3.35 1.81 0.99
H -3.78 2.53 -0.83
O 0.25 -1.08 -1.69
C 2.25 -0.22 -0.58
C -1.19 -1.78 1.91
C 3.40 0.48 1.42
H -2.69 2.18 0.52
H 2.88 -1.55 0.97
S -0.73 -2.52 0.34
N -3.92 0.60 -0.05
H -4.56 0.39 -0.80
H -3.55 -1.45 0.02
C 2.20 1.11 -1.01
H 2.09 -1.34 -2.41
C -1.90 -0.45 -0.99
C -3.15 1.78 -0.37
C -3.00 -0.52 0.10
C -0.54 -0.93 -0.55
H -2.21 -1.08 -1.83
H 2.69 3.14 -0.55
H 3.77 2.59 1.60

Vibrational wavenumbers, cm⁻¹: 16, 27, 33, 57, 69, 104, 127, 174, 198, 236, 271, 301, 322, 346, 368, 393, 410, 442, 487, 491, 557, 619, 627, 647, 661, 700, 710, 724, 759, 765, 780, 798, 830, 834, 861, 869, 928, 959, 973, 990, 997, 1008, 1016, 1019, 1044, 1050, 1106, 1115, 1141, 1149, 1159, 1174, 1193, 1197, 1202, 1230, 1234, 1241, 1280, 1280, 1302, 1321, 1337, 1341, 1360, 1387, 1408, 1467, 1474, 1489, 1501, 1502, 1533, 1635, 1655, 3041, 3044, 3060, 3064, 3087, 3110, 3112, 3124, 3152, 3170, 3181, 3189, 3198, 3208, 3528
Zero-point energy: 160.5 kcal/mol
Entropy at 298.15 K (vibrations below 60 cm^-1 counted as 60): 536.3 J/(mol K)
Rotational constants (GHz): 0.527, 0.270, 0.240